**Calculated conformers (gas phase, atoms numbered as in the SMILES, hydrogens last, from a machine-learned potential, ±0.4 kJ/mol)**

O=C(O)c1nc(Cc2ccccc2)c[nH]1

{"conformer": "1", "shape": "O1-C2-O3-H16 -180°; O1-C2-C4-N5 -180°; N5-C6-C7-C8 180°; C6-C7-C8-C9 -86°; hydrogen bond O3-H···N5 2.17 Å", "delta_e_kj_per_mol": 0.00}
{"conformer": "2", "shape": "O1-C2-O3-H16 -180°; O1-C2-C4-N5 180°; N5-C6-C7-C8 81°; C6-C7-C8-C9 117°; hydrogen bond O3-H···N5 2.17 Å", "delta_e_kj_per_mol": 4.21}
{"conformer": "3", "shape": "O1-C2-O3-H16 180°; O1-C2-C4-N5 179°; N5-C6-C7-C8 70°; C6-C7-C8-C9 89°; hydrogen bond O3-H···N5 2.17 Å", "delta_e_kj_per_mol": 4.43}
{"conformer": "4", "shape": "O1-C2-O3-H16 -179°; O1-C2-C4-N5 -180°; N5-C6-C7-C8 -67°; C6-C7-C8-C9 98°; hydrogen bond O3-H···N5 2.17 Å", "delta_e_kj_per_mol": 4.59}
{"conformer": "5", "shape": "O1-C2-O3-H16 180°; O1-C2-C4-N5 -180°; N5-C6-C7-C8 -117°; C6-C7-C8-C9 78°; hydrogen bond O3-H···N5 2.17 Å", "delta_e_kj_per_mol": 6.00}

O=C(O)c1nc(F)c[nH]1

{"conformer": "1", "shape": "O1-C2-O3-H10 180°; O1-C2-C4-N5 180°; hydrogen bond O3-H···N5 2.20 Å", "delta_e_kj_per_mol": 0.00}
{"conformer": "2", "shape": "O1-C2-O3-H10 0°; O1-C2-C4-N5 -180°", "delta_e_kj_per_mol": 7.08}
{"conformer": "3", "shape": "O1-C2-O3-H10 0°; O1-C2-C4-N5 1°", "delta_e_kj_per_mol": 15.48}

O=C(O)c1ncc[nH]1

{"conformer": "1", "shape": "O1-C2-O3-H9 -180°; O1-C2-C4-N5 180°; hydrogen bond O3-H···N5 2.17 Å", "delta_e_kj_per_mol": 0.00}
{"conformer": "2", "shape": "O1-C2-O3-H9 0°; O1-C2-C4-N5 -179°", "delta_e_kj_per_mol": 10.23}
{"conformer": "3", "shape": "O1-C2-O3-H9 0°; O1-C2-C4-N5 0°", "delta_e_kj_per_mol": 18.54}

O=Cc1c[nH]c(-c2ccccc2)n1

{"conformer": "1", "shape": "O1-C2-C3-C4 0°; N5-C6-C7-C8 2°", "delta_e_kj_per_mol": 0.00}
{"conformer": "2", "shape": "O1-C2-C3-C4 180°; N5-C6-C7-C8 -179°", "delta_e_kj_per_mol": 11.02}